# Electron affinities of radicals, computed (gas phase, 298.15 K, ±0.5 kcal/mol)

radical              anion               electron affinity (kcal/mol)
CN(C)C1=NC(F)=C[N]1  CN(C)c1nc(F)c[n-]1  43.9